**Tautomers, computed (isolated molecules, 298.15 K, from a machine-learned potential, ±3 kJ/mol)**

tautomer A,tautomer B,ΔH (A to B) (kJ/mol),ΔG (A to B) (kJ/mol)
CC(=O)c1cc2cccc(C#N)c2[nH]1,CC(O)=C1C=c2cccc(C#N)c2=N1,96,98
CC(=O)c1cc2cccc(C#N)c2[nH]1,C=C(O)C1C=c2cccc(C#N)c2=N1,202,204
CC(=O)c1cc2cccc(C#N)c2[nH]1,CC(=O)C1C=c2cccc(C#N)c2=N1,151,151
CC(=O)c1cc2cccc(C#N)c2[nH]1,C=C(O)c1cc2cccc(C#N)c2[nH]1,56,58
CSCC(=O)c1cccc(C(F)(F)F)c1,CSC=C(O)c1cccc(C(F)(F)F)c1,25,24
Cc1ccc(C(=O)Cc2ccncc2)cc1,C=c1ccc(=C(O)Cc2ccncc2)cc1,124,127
Cc1ccc(C(=O)Cc2ccncc2)cc1,C=C1C=CC(C(=O)Cc2ccncc2)C=C1,126,128
Cc1ccc(C(=O)Cc2ccncc2)cc1,C=C1C=CC(C(O)=Cc2ccncc2)C=C1,152,154
Cc1ccc(C(=O)Cc2ccncc2)cc1,Cc1ccc(C(=O)C=C2C=CNC=C2)cc1,49,49
O=C(O)CNc1cccc(C(F)(F)F)c1,OC(O)=CNc1cccc(C(F)(F)F)c1,91,92
O=C(O)CNc1cccc(C(F)(F)F)c1,OC(O)C=Nc1cccc(C(F)(F)F)c1,95,95
CC(C)(C)NCC(=O)O,CC(C)(C)NC=C(O)O,85,84